## Bond dissociation enthalpy by substituent (computed, isolated molecules, 298.15 K, machine-learned potential, ±0.03 eV)

| substituent | molecule | product | bond dissociation enthalpy (eV) |
| --- | --- | --- | --- |
| bromo | O=S(=O)(NCBr)c1cccc(-c2ccccc2)c1 | [NH]S(=O)(=O)c1cccc(-c2ccccc2)c1 + [CH2]Br | 3.900 |
| mercapto | O=S(=O)(NCS)c1cccc(-c2ccccc2)c1 | [NH]S(=O)(=O)c1cccc(-c2ccccc2)c1 + [CH2]S | 3.585 |
| fluoro | O=S(=O)(NCF)c1cccc(-c2ccccc2)c1 | [NH]S(=O)(=O)c1cccc(-c2ccccc2)c1 + [CH2]F | 4.138 |
| hydroxy | O=S(=O)(NCO)c1cccc(-c2ccccc2)c1 | [NH]S(=O)(=O)c1cccc(-c2ccccc2)c1 + [CH2]O | 3.995 |
| methyl | CCNS(=O)(=O)c1cccc(-c2ccccc2)c1 | [CH2]C + [NH]S(=O)(=O)c1cccc(-c2ccccc2)c1 | 3.885 |
| H | CNS(=O)(=O)c1cccc(-c2ccccc2)c1 | [CH3] + [NH]S(=O)(=O)c1cccc(-c2ccccc2)c1 | 3.844 |
| amino | NCNS(=O)(=O)c1cccc(-c2ccccc2)c1 | [CH2]N + [NH]S(=O)(=O)c1cccc(-c2ccccc2)c1 | 3.674 |
| chloro | O=S(=O)(NCCl)c1cccc(-c2ccccc2)c1 | [NH]S(=O)(=O)c1cccc(-c2ccccc2)c1 + [CH2]Cl | 3.862 |